# Tautomeric equilibria, calculated (gas phase, 298.15 K, from a machine-learned potential, ±2 kJ/mol)

| tautomer A | tautomer B | ΔH (A to B) (kJ/mol) | ΔG (A to B) (kJ/mol) |
| --- | --- | --- | --- |
| CS(=O)(=O)N1CC(F)CC1=O | CS(=O)(=O)N1CC(F)C=C1O | 65.2 | 66.6 |
| CS(=O)(=O)N1CC(O)CC1=O | CS(=O)(=O)N1CC(O)C=C1O | 69.3 | 70.0 |